**Conformers, computed (gas phase, atoms numbered as in the SMILES, hydrogens last, machine-learned potential, ±0.4 kJ/mol)**

**N#Cc1ccc(C[C@H](C#N)CN)cc1**

| conformer | shape | relative energy (kJ/mol) |
| --- | --- | --- |
| 1 | C5-C6-C7-C8 -97°; C6-C7-C8-C9 -177°; C7-C8-C11-N12 58°; C8-C11-N12-H22 69° | 0.0 |
| 2 | C5-C6-C7-C8 -84°; C6-C7-C8-C9 65°; C7-C8-C11-N12 -58°; C8-C11-N12-H22 168° | 1.7 |
| 3 | C5-C6-C7-C8 87°; C6-C7-C8-C9 -63°; C7-C8-C11-N12 61°; C8-C11-N12-H22 -170° | 2.8 |
| 4 | C5-C6-C7-C8 -88°; C6-C7-C8-C9 -63°; C7-C8-C11-N12 179°; C8-C11-N12-H22 -61° | 3.6 |
| 5 | C5-C6-C7-C8 72°; C6-C7-C8-C9 -175°; C7-C8-C11-N12 -177°; C8-C11-N12-H22 171° | 4.7 |

**Cc1nc(/N=N/[C@]2([N+](=O)[O-])CN2)nn1C(C)C**

| conformer | shape | relative energy (kJ/mol) |
| --- | --- | --- |
| 1 | N3-C4-N5-N6 6°; N5-N6-C7-N8 -151°; N6-C7-N8-O9 -144°; N13-N14-C15-C16 67° | 0.0 |
| 2 | N3-C4-N5-N6 -3°; N5-N6-C7-N8 151°; N6-C7-N8-O9 -32°; N13-N14-C15-C16 67°; hydrogen bond N12-H···O10 2.19 Å | 2.4 |
| 3 | N3-C4-N5-N6 -4°; N5-N6-C7-N8 147°; N6-C7-N8-O9 -31°; N13-N14-C15-C16 -67°; hydrogen bond N12-H···O10 2.19 Å | 2.5 |
| 4 | N3-C4-N5-N6 1°; N5-N6-C7-N8 4°; N6-C7-N8-O9 80°; N13-N14-C15-C16 -60° | 3.9 |

**C=CCC(Br)(OC)OC**

| conformer | shape | relative energy (kJ/mol) |
| --- | --- | --- |
| 1 | C1-C2-C3-C4 -127°; C2-C3-C4-Br5 177°; C3-C4-O6-C7 174°; C3-C4-O8-C9 50° | 0.0 |
| 2 | C1-C2-C3-C4 -123°; C2-C3-C4-Br5 -177°; C3-C4-O6-C7 -52°; C3-C4-O8-C9 -174° | 4.0 |
| 3 | C1-C2-C3-C4 125°; C2-C3-C4-Br5 -68°; C3-C4-O6-C7 173°; C3-C4-O8-C9 52° | 4.7 |
| 4 | C1-C2-C3-C4 -121°; C2-C3-C4-Br5 -67°; C3-C4-O6-C7 50°; C3-C4-O8-C9 174° | 4.9 |
| 5 | C1-C2-C3-C4 2°; C2-C3-C4-Br5 175°; C3-C4-O6-C7 175°; C3-C4-O8-C9 46° | 6.1 |